**Calculated effects of one substituent (gas phase, 298.15 K, from a machine-learned potential, ±2 kJ/mol)**

**Bond dissociation enthalpy**

{"substituent": "tert-butyl", "molecule": "CCc1nccc(C(C)(C)C)n1", "product": "CCc1n[c]cc(C(C)(C)C)n1 + [H]", "bond_dissociation_enthalpy_kj_per_mol": 443.8}
{"substituent": "isopropyl", "molecule": "CCc1nccc(C(C)C)n1", "product": "CCc1n[c]cc(C(C)C)n1 + [H]", "bond_dissociation_enthalpy_kj_per_mol": 443.9}
{"substituent": "ethyl", "molecule": "CCc1ccnc(CC)n1", "product": "CCc1c[c]nc(CC)n1 + [H]", "bond_dissociation_enthalpy_kj_per_mol": 444.0}
{"substituent": "H", "molecule": "CCc1ncccn1", "product": "CCc1n[c]ccn1 + [H]", "bond_dissociation_enthalpy_kj_per_mol": 444.0}
{"substituent": "benzyl", "molecule": "CCc1nccc(Cc2ccccc2)n1", "product": "CCc1n[c]cc(Cc2ccccc2)n1 + [H]", "bond_dissociation_enthalpy_kj_per_mol": 444.3}
{"substituent": "aminomethyl", "molecule": "CCc1nccc(CN)n1", "product": "CCc1n[c]cc(CN)n1 + [H]", "bond_dissociation_enthalpy_kj_per_mol": 444.5}
{"substituent": "cyclopropyl", "molecule": "CCc1nccc(C2CC2)n1", "product": "CCc1n[c]cc(C2CC2)n1 + [H]", "bond_dissociation_enthalpy_kj_per_mol": 444.8}
{"substituent": "vinyl", "molecule": "C=Cc1ccnc(CC)n1", "product": "C=Cc1c[c]nc(CC)n1 + [H]", "bond_dissociation_enthalpy_kj_per_mol": 444.8}
{"substituent": "phenyl", "molecule": "CCc1nccc(-c2ccccc2)n1", "product": "CCc1n[c]cc(-c2ccccc2)n1 + [H]", "bond_dissociation_enthalpy_kj_per_mol": 445.4}
{"substituent": "dimethylamino", "molecule": "CCc1nccc(N(C)C)n1", "product": "CCc1n[c]cc(N(C)C)n1 + [H]", "bond_dissociation_enthalpy_kj_per_mol": 445.8}
{"substituent": "ethynyl", "molecule": "C#Cc1ccnc(CC)n1", "product": "C#Cc1c[c]nc(CC)n1 + [H]", "bond_dissociation_enthalpy_kj_per_mol": 446.1}
{"substituent": "acetyl", "molecule": "CCc1nccc(C(C)=O)n1", "product": "CCc1n[c]cc(C(C)=O)n1 + [H]", "bond_dissociation_enthalpy_kj_per_mol": 446.3}
{"substituent": "methoxycarbonyl", "molecule": "CCc1nccc(C(=O)OC)n1", "product": "CCc1n[c]cc(C(=O)OC)n1 + [H]", "bond_dissociation_enthalpy_kj_per_mol": 446.6}
{"substituent": "methylsulfonyl", "molecule": "CCc1nccc(S(C)(=O)=O)n1", "product": "CCc1n[c]cc(S(C)(=O)=O)n1 + [H]", "bond_dissociation_enthalpy_kj_per_mol": 446.7}
{"substituent": "mercapto", "molecule": "CCc1nccc(S)n1", "product": "CCc1n[c]cc(S)n1 + [H]", "bond_dissociation_enthalpy_kj_per_mol": 446.7}
{"substituent": "amino", "molecule": "CCc1nccc(N)n1", "product": "CCc1n[c]cc(N)n1 + [H]", "bond_dissociation_enthalpy_kj_per_mol": 447.0}
{"substituent": "trifluoromethyl", "molecule": "CCc1nccc(C(F)(F)F)n1", "product": "CCc1n[c]cc(C(F)(F)F)n1 + [H]", "bond_dissociation_enthalpy_kj_per_mol": 447.1}
{"substituent": "formyl", "molecule": "CCc1nccc(C=O)n1", "product": "CCc1n[c]cc(C=O)n1 + [H]", "bond_dissociation_enthalpy_kj_per_mol": 447.1}
{"substituent": "bromo", "molecule": "CCc1nccc(Br)n1", "product": "CCc1n[c]cc(Br)n1 + [H]", "bond_dissociation_enthalpy_kj_per_mol": 447.2}
{"substituent": "methylthio", "molecule": "CCc1nccc(SC)n1", "product": "CCc1n[c]cc(SC)n1 + [H]", "bond_dissociation_enthalpy_kj_per_mol": 447.3}
{"substituent": "carbamoyl", "molecule": "CCc1nccc(C(N)=O)n1", "product": "CCc1n[c]cc(C(N)=O)n1 + [H]", "bond_dissociation_enthalpy_kj_per_mol": 447.7}
{"substituent": "cyano", "molecule": "CCc1nccc(C#N)n1", "product": "CCc1n[c]cc(C#N)n1 + [H]", "bond_dissociation_enthalpy_kj_per_mol": 447.7}
{"substituent": "hydroxymethyl", "molecule": "CCc1nccc(CO)n1", "product": "CCc1n[c]cc(CO)n1 + [H]", "bond_dissociation_enthalpy_kj_per_mol": 447.9}
{"substituent": "chloro", "molecule": "CCc1nccc(Cl)n1", "product": "CCc1n[c]cc(Cl)n1 + [H]", "bond_dissociation_enthalpy_kj_per_mol": 448.2}
{"substituent": "acetamido", "molecule": "CCc1nccc(NC(C)=O)n1", "product": "CCc1n[c]cc(NC(C)=O)n1 + [H]", "bond_dissociation_enthalpy_kj_per_mol": 448.9}
{"substituent": "carboxy", "molecule": "CCc1nccc(C(=O)O)n1", "product": "CCc1n[c]cc(C(=O)O)n1 + [H]", "bond_dissociation_enthalpy_kj_per_mol": 449.0}
{"substituent": "acetoxy", "molecule": "CCc1nccc(OC(C)=O)n1", "product": "CCc1n[c]cc(OC(C)=O)n1 + [H]", "bond_dissociation_enthalpy_kj_per_mol": 449.7}
{"substituent": "methoxy", "molecule": "CCc1nccc(OC)n1", "product": "CCc1n[c]cc(OC)n1 + [H]", "bond_dissociation_enthalpy_kj_per_mol": 449.9}
{"substituent": "hydroxy", "molecule": "CCc1nccc(O)n1", "product": "CCc1n[c]cc(O)n1 + [H]", "bond_dissociation_enthalpy_kj_per_mol": 450.0}
{"substituent": "nitro", "molecule": "CCc1nccc([N+](=O)[O-])n1", "product": "CCc1n[c]cc([N+](=O)[O-])n1 + [H]", "bond_dissociation_enthalpy_kj_per_mol": 450.7}
{"substituent": "fluoro", "molecule": "CCc1nccc(F)n1", "product": "CCc1n[c]cc(F)n1 + [H]", "bond_dissociation_enthalpy_kj_per_mol": 450.8}

**Deprotonation enthalpy**

{"substituent": "nitro", "molecule": "NCCCC[N+](=O)[O-]", "product": "NCCC[CH-][N+](=O)[O-]", "deprotonation_enthalpy_kj_per_mol": 1468.4}
{"substituent": "formyl", "molecule": "NCCCCC=O", "product": "NCCC[CH-]C=O", "deprotonation_enthalpy_kj_per_mol": 1492.9}
{"substituent": "methylsulfonyl", "molecule": "CS(=O)(=O)CCCCN", "product": "CS(=O)(=O)[CH-]CCCN", "deprotonation_enthalpy_kj_per_mol": 1522.2}
{"substituent": "acetyl", "molecule": "CC(=O)CCCCN", "product": "CC(=O)[CH-]CCCN", "deprotonation_enthalpy_kj_per_mol": 1524.3}
{"substituent": "methoxycarbonyl", "molecule": "COC(=O)CCCCN", "product": "COC(=O)[CH-]CCCN", "deprotonation_enthalpy_kj_per_mol": 1526.2}
{"substituent": "carboxy", "molecule": "NCCCCC(=O)O", "product": "NCCC[CH-]C(=O)O", "deprotonation_enthalpy_kj_per_mol": 1535.5}
{"substituent": "carbamoyl", "molecule": "NCCCCC(N)=O", "product": "NCCC[CH-]C(N)=O", "deprotonation_enthalpy_kj_per_mol": 1540.2}
{"substituent": "cyano", "molecule": "N#CCCCCN", "product": "N#C[CH-]CCCN", "deprotonation_enthalpy_kj_per_mol": 1556.0}

**Proton affinity**

{"substituent": "cyano", "molecule": "N#Cc1ccc(-c2ccccc2)nn1", "product": "N#Cc1ccc(-c2ccccc2)n[nH+]1", "proton_affinity_kj_per_mol": 885.3}
{"substituent": "nitro", "molecule": "O=[N+]([O-])c1ccc(-c2ccccc2)nn1", "product": "O=[N+]([O-])c1ccc(-c2ccccc2)n[nH+]1", "proton_affinity_kj_per_mol": 886.8}
{"substituent": "fluoro", "molecule": "Fc1ccc(-c2ccccc2)nn1", "product": "Fc1ccc(-c2ccccc2)n[nH+]1", "proton_affinity_kj_per_mol": 900.3}
{"substituent": "trifluoromethyl", "molecule": "FC(F)(F)c1ccc(-c2ccccc2)nn1", "product": "FC(F)(F)c1ccc(-c2ccccc2)n[nH+]1", "proton_affinity_kj_per_mol": 900.6}
{"substituent": "methylsulfonyl", "molecule": "CS(=O)(=O)c1ccc(-c2ccccc2)nn1", "product": "CS(=O)(=O)c1ccc(-c2ccccc2)n[nH+]1", "proton_affinity_kj_per_mol": 910.3}
{"substituent": "formyl", "molecule": "O=Cc1ccc(-c2ccccc2)nn1", "product": "O=Cc1ccc(-c2ccccc2)n[nH+]1", "proton_affinity_kj_per_mol": 914.4}
{"substituent": "chloro", "molecule": "Clc1ccc(-c2ccccc2)nn1", "product": "Clc1ccc(-c2ccccc2)n[nH+]1", "proton_affinity_kj_per_mol": 917.9}
{"substituent": "carboxy", "molecule": "O=C(O)c1ccc(-c2ccccc2)nn1", "product": "O=C(O)c1ccc(-c2ccccc2)n[nH+]1", "proton_affinity_kj_per_mol": 919.2}
{"substituent": "bromo", "molecule": "Brc1ccc(-c2ccccc2)nn1", "product": "Brc1ccc(-c2ccccc2)n[nH+]1", "proton_affinity_kj_per_mol": 922.0}
{"substituent": "carbamoyl", "molecule": "NC(=O)c1ccc(-c2ccccc2)nn1", "product": "NC(=O)c1ccc(-c2ccccc2)n[nH+]1", "proton_affinity_kj_per_mol": 922.4}
{"substituent": "hydroxy", "molecule": "Oc1ccc(-c2ccccc2)nn1", "product": "Oc1ccc(-c2ccccc2)n[nH+]1", "proton_affinity_kj_per_mol": 923.2}
{"substituent": "acetyl", "molecule": "CC(=O)c1ccc(-c2ccccc2)nn1", "product": "CC(=O)c1ccc(-c2ccccc2)n[nH+]1", "proton_affinity_kj_per_mol": 932.0}
{"substituent": "mercapto", "molecule": "Sc1ccc(-c2ccccc2)nn1", "product": "Sc1ccc(-c2ccccc2)n[nH+]1", "proton_affinity_kj_per_mol": 932.4}
{"substituent": "H", "molecule": "c1ccc(-c2cccnn2)cc1", "product": "c1ccc(-c2ccc[nH+]n2)cc1", "proton_affinity_kj_per_mol": 938.9}
{"substituent": "methoxy", "molecule": "COc1ccc(-c2ccccc2)nn1", "product": "COc1ccc(-c2ccccc2)n[nH+]1", "proton_affinity_kj_per_mol": 942.7}
{"substituent": "ethynyl", "molecule": "C#Cc1ccc(-c2ccccc2)nn1", "product": "C#Cc1ccc(-c2ccccc2)n[nH+]1", "proton_affinity_kj_per_mol": 942.8}
{"substituent": "methoxycarbonyl", "molecule": "COC(=O)c1ccc(-c2ccccc2)nn1", "product": "COC(=O)c1ccc(-c2ccccc2)n[nH+]1", "proton_affinity_kj_per_mol": 949.5}
{"substituent": "methylthio", "molecule": "CSc1ccc(-c2ccccc2)nn1", "product": "CSc1ccc(-c2ccccc2)n[nH+]1", "proton_affinity_kj_per_mol": 950.1}
{"substituent": "acetoxy", "molecule": "CC(=O)Oc1ccc(-c2ccccc2)nn1", "product": "CC(=O)Oc1ccc(-c2ccccc2)n[nH+]1", "proton_affinity_kj_per_mol": 952.2}
{"substituent": "vinyl", "molecule": "C=Cc1ccc(-c2ccccc2)nn1", "product": "C=Cc1ccc(-c2ccccc2)n[nH+]1", "proton_affinity_kj_per_mol": 956.0}
{"substituent": "methyl", "molecule": "Cc1ccc(-c2ccccc2)nn1", "product": "Cc1ccc(-c2ccccc2)n[nH+]1", "proton_affinity_kj_per_mol": 957.7}
{"substituent": "hydroxymethyl", "molecule": "OCc1ccc(-c2ccccc2)nn1", "product": "OCc1ccc(-c2ccccc2)n[nH+]1", "proton_affinity_kj_per_mol": 960.8}
{"substituent": "ethyl", "molecule": "CCc1ccc(-c2ccccc2)nn1", "product": "CCc1ccc(-c2ccccc2)n[nH+]1", "proton_affinity_kj_per_mol": 962.0}
{"substituent": "amino", "molecule": "Nc1ccc(-c2ccccc2)nn1", "product": "Nc1ccc(-c2ccccc2)n[nH+]1", "proton_affinity_kj_per_mol": 962.1}
{"substituent": "acetamido", "molecule": "CC(=O)Nc1ccc(-c2ccccc2)nn1", "product": "CC(=O)Nc1ccc(-c2ccccc2)n[nH+]1", "proton_affinity_kj_per_mol": 965.0}
{"substituent": "isopropyl", "molecule": "CC(C)c1ccc(-c2ccccc2)nn1", "product": "CC(C)c1ccc(-c2ccccc2)n[nH+]1", "proton_affinity_kj_per_mol": 966.4}
{"substituent": "cyclopropyl", "molecule": "c1ccc(-c2ccc(C3CC3)nn2)cc1", "product": "c1ccc(-c2ccc(C3CC3)[nH+]n2)cc1", "proton_affinity_kj_per_mol": 969.8}
{"substituent": "tert-butyl", "molecule": "CC(C)(C)c1ccc(-c2ccccc2)nn1", "product": "CC(C)(C)c1ccc(-c2ccccc2)n[nH+]1", "proton_affinity_kj_per_mol": 972.7}
{"substituent": "aminomethyl", "molecule": "NCc1ccc(-c2ccccc2)nn1", "product": "NCc1ccc(-c2ccccc2)n[nH+]1", "proton_affinity_kj_per_mol": 984.7}
{"substituent": "dimethylamino", "molecule": "CN(C)c1ccc(-c2ccccc2)nn1", "product": "CN(C)c1ccc(-c2ccccc2)n[nH+]1", "proton_affinity_kj_per_mol": 989.1}